# Proton affinities of FC(F)(F)OC=CCl (computed, gas phase, 298.15 K, machine-learned potential, ±0.5 kcal/mol)

ion formed,atom,proton affinity (kcal/mol)
FC(F)(F)[OH+]C=CCl,O,158.7